**Heats of reaction, calculated (isolated molecules, 298.15 K, ±0.03 eV)**

| reaction | type | reaction enthalpy (eV) |
| --- | --- | --- |
| CC(=O)NCC(O)CO = CC(=O)NCC(O)C=O + hydrogen ([H][H]) | loss of hydrogen from the alcohol | 0.872 |
| Brc1nccnn1 + chlorine (ClCl) = Clc1cnnc(Br)n1 + hydrogen chloride (Cl) | chlorination of the aromatic ring | -1.280 |
| C=C(C)C1CNC1=O + chlorine (ClCl) = C=C(C)C1(Cl)CNC1=O + hydrogen chloride (Cl) | chlorination of a saturated carbon | -1.220 |
| CC=C=CB(O)O + hydrogen ([H][H]) = CC=CCB(O)O | hydrogenation of the C=C bond | -1.561 |
| BrCC=CC1CO1 + chlorine (ClCl) = ClC1OC1C=CCBr + hydrogen chloride (Cl) | chlorination of a saturated carbon | -1.332 |
| COC1CCOC1=O + chlorine (ClCl) = COC1(Cl)CCOC1=O + hydrogen chloride (Cl) | chlorination of a saturated carbon | -1.375 |
| CC(C)Oc1ncns1 + chlorine (ClCl) = CC(C)(Cl)Oc1ncns1 + hydrogen chloride (Cl) | chlorination of a saturated carbon | -1.226 |
| Fc1ccoc1 + nitric acid (O[N+](=O)[O-]) = O=[N+]([O-])c1cocc1F + water (O) | nitration of the aromatic ring with nitric acid | -0.970 |